## Calculated conformers of NC[P@@H]CCO (gas phase, atoms numbered as in the SMILES, hydrogens last, machine-learned potential, ±0.1 kcal/mol)

{"conformer": "1", "shape": "H7-N1-C2-P3 54°; N1-C2-P3-C4 66°; C2-P3-C4-C5 30°; P3-C4-C5-O6 -82°; C4-C5-O6-H16 37°; hydrogen bond O6-H···N1 1.94 Å", "relative_energy_kcal_per_mol": 0.00}
{"conformer": "2", "shape": "H7-N1-C2-P3 62°; N1-C2-P3-C4 71°; C2-P3-C4-C5 58°; P3-C4-C5-O6 176°; C4-C5-O6-H16 63°", "relative_energy_kcal_per_mol": 2.60}
{"conformer": "3", "shape": "H7-N1-C2-P3 66°; N1-C2-P3-C4 77°; C2-P3-C4-C5 -175°; P3-C4-C5-O6 -63°; C4-C5-O6-H16 75°", "relative_energy_kcal_per_mol": 2.75}
{"conformer": "4", "shape": "H7-N1-C2-P3 61°; N1-C2-P3-C4 85°; C2-P3-C4-C5 -80°; P3-C4-C5-O6 -176°; C4-C5-O6-H16 -175°", "relative_energy_kcal_per_mol": 2.78}
{"conformer": "5", "shape": "H7-N1-C2-P3 65°; N1-C2-P3-C4 78°; C2-P3-C4-C5 179°; P3-C4-C5-O6 -179°; C4-C5-O6-H16 -62°", "relative_energy_kcal_per_mol": 2.93}